Calculated electron affinities of radicals (gas phase, 298.15 K, from a machine-learned potential, ±2 kJ/mol):

radical: anion; electron affinity (kJ/mol)
- [O]Cc1ncc(C2CC2)cn1: [O-]Cc1ncc(C2CC2)cn1; 192
- [O]Cc1ncc(O)cn1: [O-]Cc1ncc(O)cn1; 194
- [O]Cc1ncc(Cc2ccccc2)cn1: [O-]Cc1ncc(Cc2ccccc2)cn1; 199
- [O]Cc1ncc(F)cn1: [O-]Cc1ncc(F)cn1; 210
- [O]Cc1ncc(S)cn1: [O-]Cc1ncc(S)cn1; 216
- [O]Cc1ncc(Cl)cn1: [O-]Cc1ncc(Cl)cn1; 218
- [O]c1cnc(-c2ccccc2)nc1: [O-]c1cnc(-c2ccccc2)nc1; 282
- OCc1ncc([S])cn1: OCc1ncc([S-])cn1; 292
- [O]c1cnc(CO)nc1: [O-]c1cnc(CO)nc1; 294
- [O]c1cnc(Br)nc1: [O-]c1cnc(Br)nc1; 309